Reaction thermochemistry, calculated (isolated molecules, 298.15 K, ±0.04 eV)

reaction: type; reaction enthalpy (eV)
FC(F)c1cc(C=Cc2nnn[nH]2)ccn1 + hydrogen, [H][H] ⇌ FC(F)c1cc(CCc2nnn[nH]2)ccn1: hydrogenation of the C=C bond; -1.181
FC(F)c1cc(C=Cc2nnn[nH]2)ccn1 + nitric acid, O[N+](=O)[O-] ⇌ O=[N+]([O-])c1cc(C=Cc2nnn[nH]2)cc(C(F)F)n1 + water, O: nitration of the aromatic ring with nitric acid; -1.156
FC(F)c1cc(C=Cc2nnn[nH]2)ccn1 + chlorine, ClCl ⇌ FC(F)c1cc(C=Cc2nnn[nH]2)cc(Cl)n1 + hydrogen chloride, Cl: chlorination of the aromatic ring; -1.286
FC(F)c1cc(C=Cc2nnn[nH]2)ccn1 + methane, C ⇌ Cc1cc(C=Cc2nnn[nH]2)ccn1 + FCF: exchange of groups with methane; 0.192
FC(F)c1cc(C=Cc2nnn[nH]2)ccn1 + methane, C ⇌ C=Cc1ccnc(C(F)F)c1 + Cc1nnn[nH]1: exchange of groups with methane; 0.215
FC(F)c1cc(C=Cc2nnn[nH]2)ccn1 + chlorine, ClCl ⇌ FC(F)c1cc(C=Cc2nnn[nH]2)c(Cl)cn1 + hydrogen chloride, Cl: chlorination of the aromatic ring; -1.177
FC(F)c1cc(C=Cc2nnn[nH]2)ccn1 + hydrogen chloride, Cl ⇌ FC(F)c1cc(C(Cl)Cc2nnn[nH]2)ccn1: addition of hydrogen chloride to the C=C bond; -0.466
FC(F)c1cc(C=Cc2nnn[nH]2)ccn1 + nitric acid, O[N+](=O)[O-] ⇌ O=[N+]([O-])c1c(C=Cc2nnn[nH]2)ccnc1C(F)F + water, O: nitration of the aromatic ring with nitric acid; -0.820